# Calculated electron affinities of radicals (gas phase, 298.15 K, ±0.02 eV)

radical: anion | electron affinity (eV)
COC1CCN([NH])CC1: COC1CCN([NH-])CC1 | 0.241
N[C](Br)C(=O)OCCO: N[C-](Br)C(=O)OCCO | 1.793
[CH2]C(=O)NC1COC(O)C1: [CH2-]C(=O)NC1COC(O)C1 | 2.115
C=C[C]1CC(F)OC1=O: C=C[C-]1CC(F)OC1=O | 2.159
NC(Br)C(=O)OCC[O]: NC(Br)C(=O)OCC[O-] | 2.309
[CH2]S(=O)(=O)c1cc(C(C)C)ccn1: [CH2-]S(=O)(=O)c1cc(C(C)C)ccn1 | 2.365
[CH2]C(=O)Oc1cccc(C(=O)NCCC)c1: [CH2-]C(=O)Oc1cccc(C(=O)NCCC)c1 | 2.441
[CH2]S(=O)(=O)c1nc(Cl)cc(C(C)(C)C)n1: [CH2-]S(=O)(=O)c1nc(Cl)cc(C(C)(C)C)n1 | 2.498
CC(=O)NC1COC([O])C1: CC(=O)NC1COC([O-])C1 | 3.015
CCC[N]C(=O)c1cccc(OC(C)=O)c1: CCC[N-]C(=O)c1cccc(OC(C)=O)c1 | 3.084
CC(=O)[N]C1COC(O)C1: CC(=O)[N-]C1COC(O)C1 | 3.282
[O]C(=O)c1cccc(C(=O)OCO)c1: O=C([O-])c1cccc(C(=O)OCO)c1 | 3.886
[O]S(=O)(=O)OC1CCCC1: O=S(=O)([O-])OC1CCCC1 | 4.735